Distorted molecules, computed positions (Å) and forces (kJ/mol/Å, ±0.9). Atoms in the order of the SMILES, hydrogens last

**CO/C(C[N+](=O)[O-])=N\CCC(C)=O**

Energy above the relaxed shape: 101.9 kJ/mol

25
positions, forces
C 2.293 0.121 1.280 2.9 -4.1 3.7
O 1.349 1.081 0.786 -9.4 -1.2 -0.1
C 0.038 0.806 0.979 18.3 8.8 -9.4
C -0.383 0.378 2.357 31.4 -11.5 44.6
N 0.088 1.370 3.379 273.4 -65.0 326.6
O 1.030 0.899 4.401 -394.1 194.6 -430.0
O -0.349 2.502 3.286 81.4 -124.9 53.0
N -0.853 0.931 0.092 -5.1 1.5 5.7
C -0.439 1.224 -1.272 2.1 -1.5 0.9
C -0.997 0.147 -2.181 -3.3 -0.5 -2.0
C -0.390 -1.216 -1.928 1.2 -2.2 -1.2
C -1.087 -2.385 -2.573 1.7 0.4 2.6
O 0.602 -1.361 -1.245 0.1 0.7 0.5
H 2.255 0.046 2.366 -1.2 1.9 1.1
H 3.266 0.496 0.983 0.0 -0.2 -0.5
H 2.112 -0.846 0.813 -0.1 2.0 -0.6
H -1.466 0.372 2.399 0.7 2.1 5.2
H 0.031 -0.582 2.648 1.0 -1.3 1.0
H -0.871 2.186 -1.548 0.2 -0.3 0.2
H 0.643 1.283 -1.375 -0.1 0.4 -0.1
H -0.809 0.396 -3.230 -0.2 0.1 1.2
H -2.081 0.071 -2.069 0.5 0.5 -0.3
H -0.483 -3.282 -2.474 -0.8 1.1 -0.4
H -2.049 -2.535 -2.082 -0.3 -0.7 -0.4
H -1.290 -2.178 -3.623 -0.4 -0.1 -1.5

**C/N=N/CS**

Energy above the relaxed shape: 94.7 kJ/mol

11
positions, forces
C -1.003 -1.316 -1.126 4.3 -4.9 -1.8
N -0.712 -0.232 -0.193 0.7 -14.9 -7.3
N 0.400 -0.352 0.342 -33.8 45.8 17.9
C 0.672 0.759 1.258 -286.9 188.5 63.8
S 1.926 1.847 0.558 -18.1 -3.1 4.6
H -1.183 -0.873 -2.105 -0.1 0.3 0.8
H -0.187 -2.036 -1.172 -2.7 0.4 -1.2
H -1.926 -1.794 -0.803 1.1 1.3 -0.2
H -0.514 1.472 1.553 352.2 -222.5 -85.3
H 1.111 0.347 2.163 -19.4 9.8 8.9
H 1.142 2.343 -0.406 2.5 -0.8 -0.3